Computed heats of reaction (gas phase, 298.15 K, ±0.6 kcal/mol):

reaction: ΔH (kcal/mol)
CCBS + O=CO -> O=C(O)CBS + C: -12.0
CBS + CC(=O)O -> O=C(O)CBS + C: -2.6
COC(=O)CBS + O -> O=C(O)CBS + CO: 5.1
CBS + O=C=O -> O=C(O)CBS: 6.4
O=C(O)C(Cl)BS + Cl -> O=C(O)CBS + ClCl: 21.9
CNC(=O)CBS + O -> O=C(O)CBS + CN: 7.2
NCCNC(=O)C(Cl)C(N)=O + Cl -> NCCNC(=O)CC(N)=O + ClCl: 23.2
CCNC(=O)CC(N)=O + CN -> NCCNC(=O)CC(N)=O + C: -6.5
CCC(=O)NCCN + NC=O -> NCCNC(=O)CC(N)=O + C: -11.2
NCC(Cl)NC(=O)CC(N)=O + Cl -> NCCNC(=O)CC(N)=O + ClCl: 30.4
N + NCCNC(=O)CC(=O)O -> NCCNC(=O)CC(N)=O + O: -2.2
NC(=O)CC(=O)O + NCCN -> NCCNC(=O)CC(N)=O + O: -9.8
CC(=O)NC1CN1C(=O)O + N -> CC(=O)NC1CN1C(N)=O + O: -3.4
CC + NC(=O)N1CC1NC=O -> CC(=O)NC1CN1C(N)=O + C: -11.6
CC(=O)NC1C(Cl)N1C(N)=O + Cl -> CC(=O)NC1CN1C(N)=O + ClCl: 29.5
CC(=O)O + NC(=O)N1CC1N -> CC(=O)NC1CN1C(N)=O + O: -5.8
NC(=O)N1CC1NC(=O)CCl + Cl -> CC(=O)NC1CN1C(N)=O + ClCl: 26.3
CC1CC(C(=O)O)C(=O)O1 + COC=O -> COC(=O)C1CC(C(=O)O)C(=O)O1 + C: -3.8
CO + O=C(O)C1CC(C(=O)O)C(=O)O1 -> COC(=O)C1CC(C(=O)O)C(=O)O1 + O: -5.9
COC(=O)C1CC(C)C(=O)O1 + O=CO -> COC(=O)C1CC(C(=O)O)C(=O)O1 + C: -7.0
COC(=O)C1CC(Cl)(C(=O)O)C(=O)O1 + Cl -> COC(=O)C1CC(C(=O)O)C(=O)O1 + ClCl: 21.9
COC(=O)C1CCC(=O)O1 + O=C=O -> COC(=O)C1CC(C(=O)O)C(=O)O1: 7.3
CNC(=O)C1CC(C(=O)OC)OC1=O + O -> COC(=O)C1CC(C(=O)O)C(=O)O1 + CN: 10.5
O=C(OCCl)C1CC(C(=O)O)C(=O)O1 + Cl -> COC(=O)C1CC(C(=O)O)C(=O)O1 + ClCl: 25.5
COC(=O)C1CC(C(=O)OC)C(=O)O1 + O -> COC(=O)C1CC(C(=O)O)C(=O)O1 + CO: 4.4
CCCC(=C[SiH3])CO -> OCC(=C[SiH3])C1CC1 + [H][H]: 35.8
CC(=C[SiH3])C1CC1 + CO -> OCC(=C[SiH3])C1CC1 + C: -5.1
OCC(Br)(C([SiH3])Br)C1CC1 -> OCC(=C[SiH3])C1CC1 + BrBr: 29.0
OCC(O)(C[SiH3])C1CC1 -> OCC(=C[SiH3])C1CC1 + O: 13.7
OCC(=C[SiH3])C1(Cl)CC1 + Cl -> OCC(=C[SiH3])C1CC1 + ClCl: 29.0
O=CC(=C[SiH3])C1CC1 + [H][H] -> OCC(=C[SiH3])C1CC1: -15.3
CC(C)C(=C[SiH3])CO -> OCC(=C[SiH3])C1CC1 + [H][H]: 36.0
OCC(C(O)[SiH3])C1CC1 -> OCC(=C[SiH3])C1CC1 + O: 3.8
C=CC(O)Br + O -> OCCC(O)Br: -12.7
O=CCC(O)Br + [H][H] -> OCCC(O)Br: -19.4
O=C(Br)CCO + [H][H] -> OCCC(O)Br: -12.8
OCC=CBr + O -> OCCC(O)Br: -17.6
OCC(Cl)C(O)Br + Cl -> OCCC(O)Br + ClCl: 27.3
CCC(O)Br + CO -> OCCC(O)Br + C: -8.0
OCCC(O)Cl + Br -> OCCC(O)Br + Cl: -1.5
OC(Cl)CC(O)Br + Cl -> OCCC(O)Br + ClCl: 32.5
CN(C)C1(C(=O)O)CC(N)(Cl)OO1 + Cl -> CN(C)C1(C(=O)O)CC(N)OO1 + ClCl: 29.3
CN(C)C1(C(=O)O)OOC(N)C1Cl + Cl -> CN(C)C1(C(=O)O)CC(N)OO1 + ClCl: 23.4
CN(C)C1(C)CC(N)OO1 + O=CO -> CN(C)C1(C(=O)O)CC(N)OO1 + C: -5.8
CN(C)C1CC(N)OO1 + O=C=O -> CN(C)C1(C(=O)O)CC(N)OO1: 9.9
COC(=O)C1(N(C)C)CC(N)OO1 + O -> CN(C)C1(C(=O)O)CC(N)OO1 + CO: 3.5
CNC(=O)C1(N(C)C)CC(N)OO1 + O -> CN(C)C1(C(=O)O)CC(N)OO1 + CN: 9.3
O=[N+]([O-])c1cc([N+](=O)[O-])c(F)nn1 + O -> O=[N+]([O-])c1ccc(F)nn1 + O[N+](=O)[O-]: 16.5
O=[N+]([O-])c1cc(F)nnc1[N+](=O)[O-] + O -> O=[N+]([O-])c1ccc(F)nn1 + O[N+](=O)[O-]: 15.6
O=[N+]([O-])c1nnc(F)cc1Cl + Cl -> O=[N+]([O-])c1ccc(F)nn1 + ClCl: 22.7
Nc1ccc(F)nn1 + 2 O -> O=[N+]([O-])c1ccc(F)nn1 + 3 [H][H]: 120.6
O=[N+]([O-])c1cc(Cl)c(F)nn1 + Cl -> O=[N+]([O-])c1ccc(F)nn1 + ClCl: 24.9